## Bond lengths and angles of N#C[C@H]1CC[C@@H](CCl)C1 (computed, gas phase, atoms numbered as in the SMILES, hydrogens last)

bond: length (Å)
N1#C2: 1.157
C2-C3: 1.460
C3-C4: 1.533
C4-C5: 1.530
C5-C6: 1.550
C6-C7: 1.517
C7-Cl8: 1.791
C6-C9: 1.539
C9-C3: 1.534

angle: value (degrees)
N1-C2-C3: 178.9
C2-C3-C4: 113.7
C2-C3-C9: 113.3
C4-C3-C9: 102.6
C3-C4-C5: 102.8
C4-C5-C6: 105.8
C5-C6-C7: 113.9
C5-C6-C9: 105.9
C7-C6-C9: 113.2
C6-C7-Cl8: 112.1
C6-C9-C3: 104.2